**Reaction enthalpies from bond strengths, calculated (gas phase, 298.15 K, bond dissociation enthalpies in kcal/mol, machine-learned potential, ±0.5 kcal/mol)**

C=CC(O)C(F)F + methane (C) -> CC(O)C(F)F + ethylene (C=C)
Broken: C-C in C=CC(O)C(F)F 98.4, C-H in methane (C) 104.7
Formed: C-C in CC(O)C(F)F 89.5, C-H in ethylene (C=C) 110.5
ΔH = 203.1 - 200.0 = 3.1 kcal/mol